Conformers (computed, gas phase, atoms numbered as in the SMILES, hydrogens last, ±0.4 kJ/mol)

NS(=O)(=O)[C@@H]1CC[C@H]2CSCN[C@@H]21:

conformer: shape, relative energy (kJ/mol)
1: H14-N1-S2-O3 64°; N1-S2-C5-C6 -173°; C7 on C8 equatorial; C5 on C13 equatorial; hydrogen bond N1-H···N12 2.21 Å; hydrogen bond N12-H···O3 2.28 Å, 0.0
2: H14-N1-S2-O3 46°; N1-S2-C5-C6 -169°; C7 on C8 equatorial; C5 on C13 equatorial; hydrogen bond N1-H···N12 2.27 Å; hydrogen bond N12-H···O4 2.25 Å, 3.6
3: H14-N1-S2-O3 -165°; N1-S2-C5-C6 69°; C7 on C8 equatorial; C5 on C13 equatorial; hydrogen bond N12-H···O4 2.30 Å, 8.8
4: H14-N1-S2-O3 10°; N1-S2-C5-C6 -74°; C7 on C8 equatorial; C5 on C13 equatorial; hydrogen bond N12-H···O4 2.27 Å, 14.9
5: H14-N1-S2-O3 -102°; N1-S2-C5-C6 179°; C7 on C8 equatorial; C5 on C13 equatorial, 19.5

NS(=O)(=O)[C@@H]1CC[C@H]2CSCN[C@H]21:

1: H14-N1-S2-O3 70°; N1-S2-C5-C6 -176°; C7 on C8 equatorial; C5 on C13 axial; hydrogen bond N1-H···N12 2.27 Å, 0.0
2: H14-N1-S2-O3 5°; N1-S2-C5-C6 -59°; C7 on C8 axial; C5 on C13 equatorial, 9.9
3: H14-N1-S2-O3 -129°; N1-S2-C5-C6 56°; C7 on C8 equatorial; C5 on C13 axial, 10.7
4: H14-N1-S2-O3 132°; N1-S2-C5-C6 -67°; C7 on C8 equatorial; C5 on C13 axial, 10.9
5: H14-N1-S2-O3 -127°; N1-S2-C5-C6 56°, 13.5

CC(C)(CCl)[C@@H]1C[C@@H](C#N)[C@@H](Br)S1:

1: C1-C2-C4-Cl5 178°; C1-C2-C6-C7 53°, 0.0
2: C1-C2-C4-Cl5 63°; C1-C2-C6-C7 176°, 1.3
3: C1-C2-C4-Cl5 60°; C1-C2-C6-C7 -67°, 3.3
4: C1-C2-C4-Cl5 60°; C1-C2-C6-C7 176°, 4.7
5: C1-C2-C4-Cl5 64°; C1-C2-C6-C7 -176°, 7.4

CC(C)(CCl)[C@@H]1C[C@@H](C#N)[C@H](Br)S1:

1: C1-C2-C4-Cl5 -178°; C1-C2-C6-C7 63°, 0.0
2: C1-C2-C4-Cl5 -62°; C1-C2-C6-C7 61°, 3.1
3: C1-C2-C4-Cl5 -62°; C1-C2-C6-C7 -58°, 3.3
4: C1-C2-C4-Cl5 -170°; C1-C2-C6-C7 178°, 5.4
5: C1-C2-C4-Cl5 178°; C1-C2-C6-C7 53°, 9.7

CC(C)(CCl)[C@@H]1C[C@H](C#N)[C@H](Br)S1:

1: C1-C2-C4-Cl5 -178°; C1-C2-C6-C7 63°, 0.0
2: C1-C2-C4-Cl5 -62°; C1-C2-C6-C7 -60°, 0.3
3: C1-C2-C4-Cl5 61°; C1-C2-C6-C7 -175°, 5.0
4: C1-C2-C4-Cl5 61°; C1-C2-C6-C7 -59°, 5.4
5: C1-C2-C4-Cl5 -53°; C1-C2-C6-C7 57°, 8.7

CC(=O)[C@@H]1C[C@@H](N)OCN1CNc1nnsn1:

1: C1-C2-C4-C5 174°; C5-C6-N7-H25 61°; C9-N10-C11-N12 -163°; N10-C11-N12-C13 -99°; C11-N12-C13-N14 171°; C2 on C4 axial; N7 on C6 equatorial; C11 on N10 axial, 0.0
2: C1-C2-C4-C5 169°; C5-C6-N7-H25 -180°; C9-N10-C11-N12 -75°; N10-C11-N12-C13 165°; C11-N12-C13-N14 168°; C2 on C4 axial; N7 on C6 equatorial; C11 on N10 axial, 6.1
3: C1-C2-C4-C5 171°; C5-C6-N7-H25 -41°; C9-N10-C11-N12 68°; N10-C11-N12-C13 169°; C11-N12-C13-N14 167°; C2 on C4 axial; N7 on C6 equatorial; C11 on N10 axial; hydrogen bond N12-H···O8 2.25 Å, 12.0
4: C1-C2-C4-C5 49°; C5-C6-N7-H25 -54°; C9-N10-C11-N12 74°; N10-C11-N12-C13 -87°; C11-N12-C13-N14 -13°; C2 on C4 equatorial; N7 on C6 axial; C11 on N10 equatorial, 19.8
5: C1-C2-C4-C5 151°; C5-C6-N7-H25 178°; C9-N10-C11-N12 61°; N10-C11-N12-C13 97°; C11-N12-C13-N14 169°, 23.5